# Torsional energies, computed (gas phase, the rest relaxed at each angle, atoms numbered as in the SMILES, hydrogens last, from a machine-learned potential, ±0.4 kJ/mol)

## Cl[P@@H]C[C@@H]1CO1

P2-C3-C4-C5 angle (degrees)  energy (kJ/mol)
0                            7.2
60                           1.1
120                          4.3
180                          10.4
240                          6.9
300                          7.6

## CC(=O)N[C@@H]1CCO1

C2-N4-C5-C6 angle (degrees)  energy (kJ/mol)
0                            17.7
60                           4.6
120                          44.9
180                          4.3
240                          1.4
300                          6.8